Conformers, calculated (isolated molecules, atoms numbered as in the SMILES, hydrogens last, machine-learned potential, ±0.4 kJ/mol)

CC(C)(C/C=N\O)[C@H]1SCC[C@H]2C[C@@H](C(F)F)OC[C@]21Cl

conformer	shape	ΔE (kJ/mol)
1	C1-C2-C4-C5 -176°; C2-C4-C5-N6 -101°; C5-N6-O7-H31 -178°; C1-C2-C8-S9 -73°; C13-C14-C15-F16 55°	0.00
2	C1-C2-C4-C5 -54°; C2-C4-C5-N6 -104°; C5-N6-O7-H31 -176°; C1-C2-C8-S9 -169°; C13-C14-C15-F16 -54°	1.32
3	C1-C2-C4-C5 62°; C2-C4-C5-N6 -102°; C5-N6-O7-H31 -178°; C1-C2-C8-S9 -53°; C13-C14-C15-F16 56°	4.49
4	C1-C2-C4-C5 56°; C2-C4-C5-N6 -104°; C5-N6-O7-H31 -178°; C1-C2-C8-S9 52°; C13-C14-C15-F16 55°	4.94
5	C1-C2-C4-C5 -59°; C2-C4-C5-N6 158°; C5-N6-O7-H31 179°; C1-C2-C8-S9 165°; C13-C14-C15-F16 -54°; C2 on C8 axial; C13 on C12 axial; C19 on C20 equatorial; Cl21 on C20 axial; C11 on C12 equatorial; C15 on C14 equatorial; Cl21 on C20 equatorial; C8 on C20 axial	6.88

O=C(CC(F)F)C(=O)CC(F)(F)F

conformer	shape	ΔE (kJ/mol)
1	O1-C2-C3-C4 -15°; C2-C3-C4-F5 -70°; O1-C2-C7-O8 -175°; C2-C7-C9-C10 179°; C7-C9-C10-F11 62°	0.00
2	O1-C2-C3-C4 -12°; C2-C3-C4-F5 -72°; O1-C2-C7-O8 167°; C2-C7-C9-C10 -91°; C7-C9-C10-F11 -64°	0.30
3	O1-C2-C3-C4 14°; C2-C3-C4-F5 71°; O1-C2-C7-O8 165°; C2-C7-C9-C10 -91°; C7-C9-C10-F11 -64°	1.23
4	O1-C2-C3-C4 -126°; C2-C3-C4-F5 54°; O1-C2-C7-O8 -162°; C2-C7-C9-C10 90°; C7-C9-C10-F11 -176°	2.88

C[Si](C)(C)CCc1ccc(C(F)(F)F)cc1

conformer	shape	ΔE (kJ/mol)
1	C1-Si2-C5-C6 165°; Si2-C5-C6-C7 61°; C5-C6-C7-C8 64°; C9-C10-C11-F12 -35°	0.00
2	C1-Si2-C5-C6 179°; Si2-C5-C6-C7 180°; C5-C6-C7-C8 -88°; C9-C10-C11-F12 -31°	0.90
3	C1-Si2-C5-C6 56°; Si2-C5-C6-C7 -179°; C5-C6-C7-C8 86°; C9-C10-C11-F12 120°	1.13

C/N=C/CC(C)=O

conformer	shape	ΔE (kJ/mol)
1	N2-C3-C4-C5 -103°; C3-C4-C5-C6 85°	0.00
2	N2-C3-C4-C5 -127°; C3-C4-C5-C6 167°	0.08
3	N2-C3-C4-C5 -108°; C3-C4-C5-C6 53°	2.22

C/N=C\CC(C)=O

conformer	shape	ΔE (kJ/mol)
1	N2-C3-C4-C5 -79°; C3-C4-C5-C6 -69°	0.00
2	N2-C3-C4-C5 175°; C3-C4-C5-C6 -170°	0.78
3	N2-C3-C4-C5 -111°; C3-C4-C5-C6 78°	1.43

CN(CF)[C@H](CCc1cnsn1)[C@]1([N+](=O)[O-])CSC[C@H]2CCC[C@H]21

conformer	shape	ΔE (kJ/mol)
1	C1-N2-C3-F4 67°; C1-N2-C5-C6 74°; N2-C5-C6-C7 73°; C5-C6-C7-C8 67°; C6-C7-C8-C9 79°; C5 on C13 axial; N14 on C13 equatorial; C21 on C20 equatorial; C23 on C24 axial	0.00
2	C1-N2-C3-F4 -71°; C1-N2-C5-C6 -132°; N2-C5-C6-C7 62°; C5-C6-C7-C8 61°; C6-C7-C8-C9 -128°; C5 on C13 axial; N14 on C13 equatorial; C21 on C20 equatorial; C23 on C24 axial	8.81
3	C1-N2-C3-F4 -72°; C1-N2-C5-C6 -131°; N2-C5-C6-C7 64°; C5-C6-C7-C8 178°; C6-C7-C8-C9 98°; C5 on C13 axial; N14 on C13 equatorial; C21 on C20 equatorial; C23 on C24 axial	18.51
4	C1-N2-C3-F4 -80°; C1-N2-C5-C6 -103°; N2-C5-C6-C7 162°; C5-C6-C7-C8 -172°; C6-C7-C8-C9 169°; C5 on C13 axial; N14 on C13 equatorial; C21 on C20 equatorial; C23 on C24 axial	38.87